Enthalpies of isomers of C13H20N4O3, computed (isolated molecules, 298.15 K, ±0.3 kcal/mol)

isomer                                          enthalpy above the lowest of these (kcal/mol)
C=C[C@@]1(CCCO)CC[C@H](NC(=O)n2cncn2)[C@@H]1O   1.6
C=C[C@@]1(CCCO)CC[C@@H](NC(=O)n2cncn2)[C@H]1O   1.0
C=C[C@@]1(CCCO)CC[C@H](NC(=O)n2cncn2)[C@H]1O    0.0
C=C[C@@]1(CCCO)CC[C@@H](NC(=O)n2cncn2)[C@@H]1O  0.0